**Geometry, computed (gas phase, Å, at the energy minimum)**

40
C11H21N6PS
H -2.6287 3.5863 0.2217
N 0.6192 0.9109 -2.7515
H 1.9766 1.6337 -0.1927
H 0.8630 1.8782 -2.5915
H -0.2992 2.2566 2.3324
H -0.3290 3.9615 1.8582
C -0.8710 -0.1066 0.6333
H -0.2433 -0.7121 -1.8005
C -0.2767 0.3774 -1.7370
H 3.3941 -1.4158 1.1235
H -4.0855 -3.9350 0.5788
H 2.1090 0.4738 -4.1281
C 3.1045 -0.4466 0.7239
H 1.7734 -1.3408 -0.7534
C 0.0635 2.9781 1.5997
C 1.7225 0.1060 -3.1791
C -0.0160 0.7845 -0.2690
H -2.1961 -5.2651 1.7014
C 1.4814 0.6815 0.0395
C -1.3043 -2.4878 0.8542
N -0.9723 -3.6362 1.4286
C -2.2805 2.5585 0.1229
N -2.5970 -2.4083 0.4221
H -1.3019 0.6674 -1.9873
H 0.4333 -1.5782 1.2309
H 3.9698 0.2203 0.6973
H -0.9025 0.2985 1.6490
C -3.0806 -3.5908 0.7498
P -0.4595 2.5976 -0.1231
H -1.8909 -0.1266 0.2543
N -2.1389 -4.3329 1.3381
S 3.2156 0.0236 -2.1001
N -0.3896 -1.4821 0.6523
C 2.3403 -0.4232 -0.6084
H 1.1499 3.0378 1.6565
N 1.9091 0.1628 1.3700
H -2.5833 1.9985 1.0073
H 2.1197 0.8789 2.0540
H -2.7662 2.1294 -0.7528
H 1.3681 -0.9135 -3.3250

Structure: CP(C)[C@@]1(CNc2nc[nH]n2)CNCS[C@H]2CN[C@@H]21

40
C11H21N6PS
N -0.1109 1.0009 1.9147
H 0.8617 4.5967 4.2897
H -1.7961 -0.5201 -1.3274
H 1.6951 -0.9563 1.0803
C -0.6179 -1.1696 -3.4098
H -1.6386 -1.1199 -3.7868
N 2.1325 0.6008 -0.1541
C -0.1464 -0.6042 0.0153
C -0.6852 0.7071 0.6166
C -0.7183 -0.7127 -1.3921
H 2.7908 1.9137 -1.6283
H -3.0970 -1.4315 0.6455
N 0.3720 3.2579 1.3773
H -2.8797 -3.1066 1.1271
H -0.1647 -3.7309 -0.4322
C 0.0817 -3.4789 0.5972
H 0.8837 5.2076 1.7945
H 0.3836 -2.2954 -2.0535
H 0.0517 -1.4972 -4.2026
C 1.8909 1.3514 -1.3789
C 1.3979 -0.6336 0.0809
H -2.4355 -2.6104 -0.5215
N 0.3271 2.6573 3.5706
C -2.4551 -2.3039 0.5239
C -0.2253 0.0972 -2.6259
H 1.7673 -1.3904 -0.6114
H 1.1598 -3.3790 0.7119
H -0.4435 1.5412 -0.0387
H -0.4047 0.4184 2.6811
C 0.1673 2.2917 2.2650
H -0.7424 1.0309 -2.8480
H 2.0102 1.2222 0.6347
N 0.6857 4.3083 2.1904
P -0.7714 -1.9560 1.1707
S 1.5551 0.3133 -2.8029
H 1.0692 2.0712 -1.3019
H -1.7798 0.6593 0.6709
C 0.6516 3.9304 3.4714
N -0.5803 -1.9891 -2.1608
H -0.2419 -4.2921 1.2472

Structure: CP(C)[C@@]1(CNc2nc[nH]n2)CNCS[C@H]2CN[C@H]21

23
C8H14O
H -1.3170 -2.2249 0.1031
C 0.3468 2.1066 1.6673
H 0.2938 -2.9051 -0.1004
H -0.6208 2.1056 -1.2272
H 1.0099 -0.8415 -1.2671
H -1.2615 -3.7552 -1.8747
H 1.3820 1.5269 -0.0889
H -1.6441 1.5107 0.0909
C -0.7293 1.3216 -0.4778
C -0.4458 -2.2414 -0.5553
O -0.8419 0.0563 -1.1247
C 1.1935 3.0801 1.9993
C 0.5245 -0.2579 0.7450
H 0.0344 -2.7983 -2.5896
H -1.5688 -2.0943 -2.3905
H 1.0485 3.6765 2.8882
C 0.1370 -0.8469 -0.5998
C 0.4806 1.2433 0.4591
H 2.0566 3.3024 1.3852
H 1.4976 -0.5955 1.0966
C -0.8354 -2.7549 -1.9333
H -0.5115 1.9055 2.3018
H -0.2291 -0.5195 1.4927

Structure: C=C[C@@H]1CO[C@H](CC)C1

14
C5H5NO2S
O 0.1189 -0.9717 -0.0323
S -1.7382 0.6084 -1.1489
H 0.5922 -2.0654 3.0252
H -1.7504 2.6920 -2.4504
C -0.1257 0.1840 -0.7173
C 0.1861 -0.8489 1.3424
O -0.0368 0.1757 1.9110
H 1.5306 -2.4711 1.5646
N 0.8062 0.9805 -1.1129
C 0.2448 2.0216 -1.8163
C -1.1093 1.9930 -1.9427
C 0.5598 -2.1631 1.9466
H 0.8878 2.7841 -2.2240
H -0.1659 -2.9190 1.6551

Structure: CC(=O)Oc1nccs1